# Computed proton affinities (isolated molecules, 298.15 K, from a machine-learned potential, ±3 kJ/mol)

## Cc1ccc(NS(=O)(=O)C2(S(C)(=O)=O)CCCCCC2N(C)C)[nH]1

| ion formed | atom | proton affinity (kJ/mol) |
| --- | --- | --- |
| Cc1ccc(NS(=O)(=O)C2(S(C)(=O)=O)CCCCCC2[NH+](C)C)[nH]1 | N | 971 |

## Cc1ccc(O)c(O)c1

| ion formed | atom | proton affinity (kJ/mol) |
| --- | --- | --- |
| Cc1ccc([OH2+])c(O)c1 | O | 768 |
| Cc1ccc(O)c([OH2+])c1 | O | 767 |

## Cc1ccc(OCc2ccccc2S(C)(=O)=O)c(N)c1CCO

| ion formed | atom | proton affinity (kJ/mol) |
| --- | --- | --- |
| Cc1ccc(OCc2ccccc2S(C)(=O)=O)c([NH3+])c1CCO | N | 1011 |